# Computed effects of one substituent (gas phase, 298.15 K, ±0.02 eV)

## Bond dissociation enthalpy

{"substituent": "4-methylphenyl", "molecule": "C=COC(C=C)c1ccc(C)cc1", "product": "C=CO[C](C=C)c1ccc(C)cc1 + [H]", "bond_dissociation_enthalpy_ev": 3.343}
{"substituent": "methoxycarbonyl", "molecule": "C=COC(C=C)C(=O)OC", "product": "C=CO[C](C=C)C(=O)OC + [H]", "bond_dissociation_enthalpy_ev": 3.426}
{"substituent": "dimethylphosphino", "molecule": "C=COC(C=C)P(C)C", "product": "C=CO[C](C=C)P(C)C + [H]", "bond_dissociation_enthalpy_ev": 3.584}
{"substituent": "benzyl", "molecule": "C=COC(C=C)Cc1ccccc1", "product": "C=CO[C](C=C)Cc1ccccc1 + [H]", "bond_dissociation_enthalpy_ev": 3.657}
{"substituent": "nitro", "molecule": "C=COC(C=C)[N+](=O)[O-]", "product": "C=CO[C](C=C)[N+](=O)[O-] + [H]", "bond_dissociation_enthalpy_ev": 3.774}

{"substituent": "H", "molecule": "CSSCc1ccc([N+](=O)[O-])cc1", "product": "CS[S] + [CH2]c1ccc([N+](=O)[O-])cc1", "bond_dissociation_enthalpy_ev": 2.062}
{"substituent": "tert-butyl", "molecule": "CC(C)(C)CSSCc1ccc([N+](=O)[O-])cc1", "product": "CC(C)(C)CS[S] + [CH2]c1ccc([N+](=O)[O-])cc1", "bond_dissociation_enthalpy_ev": 2.095}
{"substituent": "2-thienyl", "molecule": "O=[N+]([O-])c1ccc(CSSCc2cccs2)cc1", "product": "[CH2]c1ccc([N+](=O)[O-])cc1 + [S]SCc1cccs1", "bond_dissociation_enthalpy_ev": 2.150}
{"substituent": "fluoro", "molecule": "O=[N+]([O-])c1ccc(CSSCF)cc1", "product": "[CH2]c1ccc([N+](=O)[O-])cc1 + FCS[S]", "bond_dissociation_enthalpy_ev": 2.198}
{"substituent": "methylsulfonyl", "molecule": "CS(=O)(=O)CSSCc1ccc([N+](=O)[O-])cc1", "product": "CS(=O)(=O)CS[S] + [CH2]c1ccc([N+](=O)[O-])cc1", "bond_dissociation_enthalpy_ev": 2.218}

## Proton affinity

{"substituent": "H", "molecule": "NCc1cscn1", "product": "NCc1csc[nH+]1", "proton_affinity_ev": 9.739}
{"substituent": "amino", "molecule": "NCc1csc(N)n1", "product": "NCc1csc(N)[nH+]1", "proton_affinity_ev": 9.982}
{"substituent": "isopropyl", "molecule": "CC(C)c1nc(CN)cs1", "product": "CC(C)c1[nH+]c(CN)cs1", "proton_affinity_ev": 10.005}
{"substituent": "benzyl", "molecule": "NCc1csc(Cc2ccccc2)n1", "product": "NCc1csc(Cc2ccccc2)[nH+]1", "proton_affinity_ev": 10.088}
{"substituent": "aminomethyl", "molecule": "NCc1csc(CN)n1", "product": "NCc1csc(CN)[nH+]1", "proton_affinity_ev": 10.094}